Electron affinities of radicals (computed, gas phase, 298.15 K, machine-learned potential, ±2 kJ/mol):

radical: anion | electron affinity (kJ/mol)
- CNC=Cc1nc([O])[nH]c1C: CNC=Cc1nc([O-])[nH]c1C | 169
- CNC=CC1=C(C)[N]C(O)=N1: CNC=Cc1nc(O)[n-]c1C | 174
- CO[CH]C(=O)CCO: CO[CH-]C(=O)CCO | 181
- C=C(C)C=C[CH]C=O: C=C(C)C=C[CH-]C=O | 189
- CC(=O)NC=CC=C[CH]C(=O)O: CC(=O)NC=CC=C[CH-]C(=O)O | 195
- [CH2]C(=O)NC=CC=CCC(=O)O: [CH2-]C(=O)NC=CC=CCC(=O)O | 207
- COCC(=O)[CH]CO: COCC(=O)[CH-]CO | 216
- Cc1cc(C[O])nc(C(C)C)n1: Cc1cc(C[O-])nc(C(C)C)n1 | 229
- COCC(=O)CC[O]: COCC(=O)CC[O-] | 239
- CC(=O)[N]C=CC=CCC(=O)O: CC(=O)[N-]C=CC=CCC(=O)O | 241
- CC(=O)NC=CC=CCC([O])=O: CC(=O)NC=CC=CCC(=O)[O-] | 366